## Vibrations (calculated, gas phase, harmonic)

### NC[C@H]1CC[C@@H]2CCC[C@H]21, C9H17N

Vibrational wavenumbers, cm⁻¹: 71, 111, 151, 173, 208, 256, 279, 350, 380, 427, 542, 569, 622, 655, 766, 807, 836, 856, 888, 904, 918, 933, 960, 978, 988, 1004, 1027, 1083, 1094, 1114, 1129, 1145, 1148, 1187, 1204, 1220, 1253, 1265, 1279, 1297, 1301, 1318, 1321, 1324, 1329, 1354, 1374, 1382, 1399, 1404, 1411, 1491, 1493, 1497, 1506, 1510, 1521, 1666, 2976, 2990, 3026, 3036, 3037, 3037, 3038, 3044, 3064, 3073, 3086, 3093, 3098, 3104, 3115, 3507, 3592
Zero-point energy: 6.856 eV
Entropy at 298.15 K (vibrations below 60 cm^-1 counted as 60): 400.4 J/(mol K)
Rotational constants (GHz): 1.845, 1.187, 0.793

### NC[C@H]1CC[C@@H]2CCC[C@@H]21, C9H17N

Vibrational wavenumbers, cm⁻¹: 67, 114, 178, 189, 221, 266, 305, 373, 397, 462, 549, 558, 586, 707, 800, 823, 841, 866, 877, 909, 924, 948, 963, 969, 1009, 1017, 1046, 1051, 1066, 1085, 1102, 1136, 1167, 1196, 1203, 1218, 1230, 1253, 1268, 1284, 1307, 1313, 1326, 1335, 1338, 1347, 1349, 1364, 1374, 1388, 1436, 1491, 1491, 1496, 1506, 1512, 1514, 1660, 2960, 3008, 3018, 3028, 3032, 3037, 3040, 3046, 3059, 3066, 3085, 3087, 3089, 3097, 3104, 3503, 3587
Zero-point energy: 6.857 eV
Entropy at 298.15 K (vibrations below 60 cm^-1 counted as 60): 396.0 J/(mol K)
Rotational constants (GHz): 2.413, 0.950, 0.772

### O[C@@H](CCF)[C@H](O)c1ccccc1, C10H13FO2

Vibrational wavenumbers, cm⁻¹: 38, 49, 58, 109, 130, 187, 208, 246, 280, 286, 346, 380, 411, 440, 466, 486, 542, 593, 626, 708, 716, 779, 825, 829, 861, 918, 936, 989, 993, 1008, 1017, 1021, 1049, 1059, 1094, 1105, 1112, 1152, 1174, 1199, 1211, 1232, 1250, 1274, 1311, 1328, 1342, 1355, 1383, 1388, 1424, 1431, 1458, 1466, 1490, 1522, 1533, 1633, 1654, 3009, 3026, 3045, 3071, 3098, 3132, 3169, 3184, 3194, 3206, 3215, 3813, 3843
Zero-point energy: 5.897 eV
Entropy at 298.15 K (vibrations below 60 cm^-1 counted as 60): 466.7 J/(mol K)
Rotational constants (GHz): 1.342, 0.460, 0.411

### C#CC[C@](N)(C#N)CC(C)=O, C8H10N2O

Vibrational wavenumbers, cm⁻¹: 40, 71, 95, 97, 115, 160, 185, 216, 284, 327, 331, 375, 396, 423, 461, 479, 562, 577, 652, 671, 712, 737, 828, 850, 902, 941, 969, 989, 1014, 1044, 1124, 1192, 1229, 1230, 1298, 1322, 1369, 1393, 1412, 1442, 1469, 1473, 1486, 1654, 1779, 2182, 2277, 3038, 3046, 3055, 3087, 3107, 3116, 3168, 3463, 3498, 3587
Zero-point energy: 4.525 eV
Entropy at 298.15 K (vibrations below 60 cm^-1 counted as 60): 455.5 J/(mol K)
Rotational constants (GHz): 2.261, 0.661, 0.615